Geometry, calculated (gas phase, Å, at the energy minimum)

CS[C@@]1(C)C[C@@H]([C@@H](O)n2cnnn2)[C@H]2CCC[C@@H](NC(C)=O)[C@H]21, C15H25N5O2S

48
CS[C@@]1(C)C[C@@H]([C@@H](O)n2cnnn2)[C@H]2CCC[C@@H](NC(C)=O)[C@H]21
H -2.9376 0.7876 -0.4683
H 2.6449 -1.2052 1.4857
C -0.9075 0.0185 -0.2863
C 0.4743 0.6966 1.6311
N -1.4930 1.8611 5.0160
O 2.1716 0.9465 3.3596
H 2.3550 -1.7074 -2.7692
H -1.9082 1.1100 -1.8723
H 1.0215 -2.2424 -1.7589
N -1.4562 0.6694 5.6679
H 1.1524 -1.8469 0.7944
H -1.7050 0.5330 1.6997
N -0.0704 0.6661 4.0086
H 0.4385 1.5319 -0.9046
S -1.3409 -1.6537 -0.9057
C -2.9723 -1.8839 -0.1776
H -3.7195 -1.2440 -0.6382
H 3.1313 -2.5404 -0.5360
C -0.5629 -0.0490 5.0284
C 1.1837 -0.0962 -2.0051
N -0.6682 1.8694 4.0228
H 3.5600 -0.8583 -0.7911
H 1.1196 -0.7314 3.1115
H 2.2794 0.9651 0.4465
C 1.4286 0.2821 0.5066
C 2.7157 -1.5382 -0.6419
C 0.1027 1.1265 -3.8282
H -0.5960 1.6220 -5.7713
H -1.8440 1.5991 -4.5330
H -1.2320 0.0684 -5.1829
H -0.3650 -0.7820 -3.2753
H 1.9950 0.5998 -2.2304
H -2.9457 -1.7136 0.8970
C -0.9579 1.0828 -4.9009
N 0.3019 -0.0378 -3.1559
H -1.6871 2.0225 -0.3758
H 2.0831 1.8949 3.2236
C 0.5320 0.4564 -0.7275
H -3.2373 -2.9230 -0.3591
H -0.8499 -1.0064 1.6423
C 0.9592 0.3419 3.0226
H -0.2597 -1.0523 5.2655
H 0.3419 1.7824 1.5942
C 1.7986 -1.4832 -1.8580
O 0.7295 2.1435 -3.5774
C -0.8486 0.0187 1.2643
C 1.9717 -1.1404 0.6287
C -1.9271 1.0396 -0.7860

Rotational constants (GHz): 0.416, 0.145, 0.136

CS[C@@]1(C)C[C@@H]([C@@H](O)n2cnnn2)[C@H]2CCC[C@H](NC(C)=O)[C@H]21, C15H25N5O2S

48
CS[C@@]1(C)C[C@@H]([C@@H](O)n2cnnn2)[C@H]2CCC[C@H](NC(C)=O)[C@H]21
H -2.1231 -1.5967 1.2026
C 0.1499 1.5490 1.4589
S -2.6849 0.4622 -0.6639
H -4.0601 1.5260 -2.2376
C -1.1767 -1.5175 -1.8424
C 0.3493 -4.1897 3.0879
C 1.2089 0.6874 -0.7277
H 0.9498 2.2549 1.6914
C 2.0449 1.9427 -0.8302
H 1.4730 2.8197 -0.5235
H -0.5976 2.0772 0.8594
H -0.1849 -1.9084 -2.0809
N 3.1019 2.1107 -4.2627
H -1.7282 -2.2992 -1.3218
H 0.2462 0.5640 3.3658
C -0.5073 1.0619 2.7462
H 1.8306 -0.1482 -1.0666
C -0.3500 -0.7027 0.3840
H -0.2098 -5.1143 3.2017
N 2.3929 2.2131 -2.2240
H 3.6175 0.5806 -2.8657
H -3.3270 0.0961 -2.9739
C 3.1106 1.4977 -3.1017
C -1.6646 0.1189 2.4304
C 0.7143 0.3606 0.6852
C -1.2404 -1.0767 1.5789
H -0.2275 -1.7206 3.3453
H -2.1288 -0.2536 3.3464
H 1.3326 -4.4403 2.6942
H -0.4914 1.7636 -1.4985
C -3.1399 0.9547 -2.3349
H 3.6757 2.6022 -0.0178
C -0.3651 -3.3190 2.0835
H -0.8773 1.9070 3.3271
H 0.1189 0.5627 -2.6265
H -2.3789 1.5935 -2.7789
O 3.2039 1.7666 -0.0653
H -1.6787 -1.2879 -2.7807
H -2.4294 0.6782 1.8946
C -0.0683 0.7599 -1.5705
H 1.5225 -0.0739 1.2777
N 2.3484 3.2273 -4.0779
C -1.0361 -0.2825 -0.9567
H 0.4672 -3.7125 4.0587
N -0.5260 -2.0187 2.4347
O -0.7581 -3.7527 1.0116
H 0.1807 -1.6218 0.1271
N 1.9206 3.2987 -2.8630

Rotational constants (GHz): 0.366, 0.152, 0.137

NC/C=N/C[SiH3], C3H10N2Si

16
NC/C=N/C[SiH3]
Si -0.9216 2.4577 -0.1654
H -2.0594 1.7729 -0.8108
H 2.1945 -1.6256 -0.7605
H -0.7837 0.9722 1.8208
H -1.4197 3.6339 0.5766
N 0.4382 0.1391 0.2818
H 0.5959 -2.9783 0.4286
H 0.7519 1.7925 1.4992
N 1.4083 -2.0421 -1.2439
C -0.0829 1.2693 1.0289
H 0.0318 2.8977 -1.1994
H 1.1387 -1.3513 -1.9332
C -0.1187 -0.9872 0.4494
H -0.5486 -2.6170 -0.8307
H -0.9443 -1.1194 1.1613
C 0.3196 -2.2145 -0.3028

Rotational constants (GHz): 7.055, 1.145, 1.085

NC/C=N\C[SiH3], C3H10N2Si

16
NC/C=N\C[SiH3]
H -2.0434 -1.7492 -2.1442
H -0.5623 -1.3425 -2.6635
N 0.3675 1.4439 -0.1384
H 1.7996 -1.1783 0.8356
H -2.0118 -0.1440 -0.4223
H -0.7293 0.4548 1.4254
Si 1.6887 -0.0147 1.7391
H -0.5895 -1.1583 -0.2370
C -0.2005 0.7762 -1.0600
N -1.3969 -0.9769 -2.2245
H -0.0518 1.1134 -2.0839
H 0.1718 1.9017 1.8727
H 2.9157 0.7941 1.6412
C 0.1933 1.0142 1.2389
C -1.0778 -0.4404 -0.9061
H 1.5265 -0.4939 3.1270

Rotational constants (GHz): 5.817, 1.315, 1.190

C#CCCOCOCC(C)(C)C, C10H18O2

30
C#CCCOCOCC(C)(C)C
C 2.4825 1.4380 -1.0264
H -0.0931 -0.8230 -0.6293
H -3.4358 -0.5214 -1.5762
H 2.7291 1.5850 0.0236
C 1.0596 0.9101 -1.1825
O -0.3648 -1.8620 1.6184
H -1.0148 -1.0455 3.3963
H -0.2694 0.3219 -2.7963
H -0.9433 0.0801 2.0215
C 0.7423 0.7080 -2.6617
H 1.3501 -1.2933 2.6103
H 3.2039 0.7378 -1.4514
C -2.6288 -1.2619 1.9875
H -2.8191 -2.3130 2.2055
H -0.9566 1.5261 -0.6659
H 0.1294 2.8589 -1.0851
O 1.2113 -0.3076 0.8878
C 0.9231 -0.4417 -0.4996
C 0.9834 -1.4838 1.5988
H 0.8163 1.6554 -3.1964
C -2.9499 -0.9852 0.5886
H 0.2780 2.0563 0.4818
H 1.5114 -2.3271 1.1481
H 1.6238 -1.1613 -0.9428
C 0.0658 1.8969 -0.5745
H -3.2803 -0.6692 2.6309
H 2.5923 2.3915 -1.5447
H 1.4395 0.0065 -3.1226
C -1.1826 -0.9424 2.3191
C -3.2032 -0.7341 -0.5626

Rotational constants (GHz): 1.274, 0.587, 0.463

NCNC(=O)CB(O)O, C3H9BN2O3

18
NCNC(=O)CB(O)O
H -2.5663 -1.4137 -0.4699
O 0.9527 2.2970 -1.5778
C 0.6528 1.1217 0.6917
H -0.0894 1.7148 1.2363
N -0.0677 -1.2019 0.5285
H 0.2051 1.6993 -1.7476
O -0.7401 0.2448 -1.0505
O 2.4310 2.8382 0.1749
N -2.2393 -2.2386 0.0149
H 1.3443 0.7274 1.4352
H -0.5368 -2.3449 -1.1287
B 1.3758 2.1239 -0.3067
C -0.1046 0.0319 -0.0161
H -2.5427 -2.1782 0.9767
C -0.8046 -2.3093 -0.0760
H 2.7756 3.4378 -0.4908
H -0.4542 -3.2201 0.4032
H 0.4080 -1.3300 1.4027

Rotational constants (GHz): 4.541, 0.734, 0.667